Calculated electron affinities of radicals (gas phase, 298.15 K, ±0.5 kcal/mol):

| radical | anion | electron affinity (kcal/mol) |
| --- | --- | --- |
| CC[CH]S(=O)(=O)NCCC | CC[CH-]S(=O)(=O)NCCC | 45.1 |
| CCCNS(=O)(=O)[CH]CO | CCCNS(=O)(=O)[CH-]CO | 54.6 |
| CCC[N]S(=O)(=O)CCC | CCC[N-]S(=O)(=O)CCC | 67.1 |
| CCC[N]S(=O)(=O)CCO | CCC[N-]S(=O)(=O)CCO | 74.1 |